Computed positions (Å), relaxed molecules. Atoms in the order of the SMILES, hydrogens last

19
C7H11Br
C 0.952 -1.126 1.699
C 0.315 -0.116 0.759
C -1.030 -0.613 0.229
C -1.736 0.465 -0.581
C -0.805 1.090 -1.576
C 0.520 0.954 -1.522
C 1.211 0.200 -0.432
Br 2.757 1.272 0.162
H 1.916 -0.777 2.064
H 0.305 -1.308 2.556
H 1.105 -2.078 1.186
H 0.143 0.822 1.294
H -1.651 -0.933 1.067
H -0.862 -1.492 -0.401
H -2.131 1.239 0.085
H -2.599 0.048 -1.103
H -1.239 1.666 -2.384
H 1.149 1.395 -2.285
H 1.682 -0.705 -0.815

Bonds of each atom but hydrogen, with their lengths:
C1: C2 1.520, H9 1.088, H10 1.089, H11 1.092
C2: C1 1.520, C3 1.529, C7 1.524, H12 1.093
C3: C2 1.529, C4 1.522, H13 1.091, H14 1.094
C4: C3 1.522, C5 1.499, H15 1.095, H16 1.091
C5: C4 1.499, C6 1.333, H17 1.083
C6: C5 1.333, C7 1.495, H18 1.083
C7: C2 1.524, C6 1.495, Br8 1.973, H19 1.090
Br8: C7 1.973

Double bond: C5=C6

SMILES: C[C@@H]1CCC=C[C@H]1Br

17
C6H9NO
C -2.519 2.095 2.002
C -1.637 1.318 1.732
C -0.564 0.409 1.424
N 0.832 0.858 1.628
C 0.319 0.694 0.267
C 0.931 -0.435 -0.498
O 0.041 -0.823 -1.516
C 0.575 -1.871 -2.293
H -3.302 2.773 2.234
H -0.731 -0.624 1.691
H 0.819 1.840 1.881
H 0.088 1.586 -0.302
H 1.135 -1.266 0.187
H 1.889 -0.117 -0.930
H 0.772 -2.755 -1.679
H -0.157 -2.119 -3.054
H 1.510 -1.566 -2.775

Bonds of each atom but hydrogen, with their lengths:
C1: C2 1.206, H9 1.061
C2: C1 1.206, C3 1.440
C3: C2 1.440, N4 1.481, C5 1.483, H10 1.080
N4: C3 1.481, C5 1.464, H11 1.014
C5: C3 1.483, N4 1.464, C6 1.495, H12 1.083
C6: C5 1.495, O7 1.407, H13 1.096, H14 1.098
O7: C6 1.407, C8 1.410
C8: O7 1.410, H15 1.094, H16 1.085, H17 1.095

Triple bond: C1#C2

SMILES: C#C[C@@H]1N[C@H]1COC

11
C4H5FO
C 0.471 0.970 1.988
C -0.130 0.327 1.165
C -0.809 -0.406 0.101
C 0.079 -0.531 -1.130
O 0.610 0.662 -1.546
F 1.097 -1.421 -0.826
H 0.986 1.520 2.737
H -1.084 -1.404 0.439
H -1.718 0.121 -0.185
H -0.467 -0.951 -1.971
H 0.964 1.116 -0.772

Bonds of each atom but hydrogen, with their lengths:
C1: C2 1.205, H7 1.062
C2: C1 1.205, C3 1.460
C3: C2 1.460, C4 1.523, H8 1.089, H9 1.089
C4: C3 1.523, O5 1.370, F6 1.386, H10 1.087
O5: C4 1.370, H11 0.965
F6: C4 1.386

Triple bond: C1#C2

SMILES: C#CC[C@@H](O)F

30
C7H17NO3SSi
C -0.723 -2.301 0.543
Si -1.667 -0.897 -0.243
C -3.330 -1.487 -0.848
C -1.845 0.508 0.965
C -0.720 -0.285 -1.773
C 0.459 0.566 -1.427
O 0.429 1.785 -1.397
N 1.606 -0.119 -1.109
C 2.733 0.565 -0.567
S 2.623 0.876 1.213
C 1.797 2.425 1.379
O 3.972 1.034 1.676
O 1.780 -0.148 1.771
H -1.309 -2.740 1.351
H -0.508 -3.096 -0.174
H 0.215 -1.949 0.978
H -3.225 -2.288 -1.581
H -3.890 -0.676 -1.314
H -3.927 -1.871 -0.020
H -2.217 1.411 0.480
H -0.881 0.734 1.423
H -2.536 0.242 1.767
H -1.396 0.321 -2.374
H -0.415 -1.154 -2.360
H 1.524 -1.101 -0.910
H 3.636 -0.035 -0.660
H 2.871 1.523 -1.064
H 1.667 2.569 2.450
H 2.432 3.203 0.964
H 0.846 2.383 0.859

Bonds of each atom but hydrogen, with their lengths:
C1: Si2 1.866, H14 1.090, H15 1.092, H16 1.092
Si2: C1 1.866, C3 1.865, C4 1.861, C5 1.901
C3: Si2 1.865, H17 1.091, H18 1.090, H19 1.091
C4: Si2 1.861, H20 1.090, H21 1.091, H22 1.092
C5: Si2 1.901, C6 1.495, H23 1.089, H24 1.092
C6: C5 1.495, O7 1.220, N8 1.373
O7: C6 1.220
N8: C6 1.373, C9 1.425, H25 1.005
C9: N8 1.425, S10 1.810, H26 1.088, H27 1.088
S10: C9 1.810, C11 1.763, O12 1.435, O13 1.439
C11: S10 1.763, H28 1.088, H29 1.087, H30 1.085
O12: S10 1.435
O13: S10 1.439

Double bonds: C6=O7, S10=O12, S10=O13

SMILES: C[Si](C)(C)CC(=O)NCS(C)(=O)=O

26
C9H14O2S
C 2.590 0.160 0.625
C 2.586 -1.158 0.430
O 1.533 -1.962 0.114
C 0.273 -1.317 -0.033
C 0.177 -0.643 -1.371
C -0.682 0.329 -1.682
C -1.660 0.938 -0.710
C -0.982 2.098 -0.001
C -1.009 3.432 -0.696
O -0.420 1.933 1.059
S -1.012 -2.577 0.066
C -0.739 -3.099 1.769
H 3.529 0.623 0.885
H 1.716 0.788 0.554
H 3.483 -1.754 0.517
H 0.131 -0.615 0.792
H 0.856 -1.030 -2.121
H -0.666 0.728 -2.688
H -2.542 1.290 -1.246
H -1.967 0.209 0.037
H -0.729 3.319 -1.744
H -0.343 4.130 -0.199
H -2.029 3.821 -0.675
H -1.474 -3.869 1.986
H -0.880 -2.264 2.452
H 0.261 -3.510 1.878

Bonds of each atom but hydrogen, with their lengths:
C1: C2 1.332, H13 1.079, H14 1.079
C2: C1 1.332, O3 1.362, H15 1.080
O3: C2 1.362, C4 1.423
C4: O3 1.423, C5 1.501, S11 1.802, H16 1.093
C5: C4 1.501, C6 1.334, H17 1.083
C6: C5 1.334, C7 1.507, H18 1.082
C7: C6 1.507, C8 1.519, H19 1.090, H20 1.088
C8: C7 1.519, C9 1.504, O10 1.211
C9: C8 1.504, H21 1.091, H22 1.085, H23 1.092
O10: C8 1.211
S11: C4 1.802, C12 1.802
C12: S11 1.802, H24 1.086, H25 1.088, H26 1.087

Double bonds: C1=C2, C5=C6, C8=O10

SMILES: C=CO[C@@H](/C=C\CC(C)=O)SC

17
C5H8O3Si
C 0.401 2.681 1.563
O 0.403 1.250 1.504
C 0.430 0.744 0.256
O 0.449 1.419 -0.744
C 0.442 -0.717 0.250
C 0.454 -1.342 1.418
O 0.470 -1.913 2.423
C 0.430 -1.459 -1.067
Si -1.305 -1.561 -1.786
H 1.303 3.079 1.107
H -0.468 3.078 1.045
H 0.365 2.926 2.618
H 0.834 -2.465 -0.945
H 1.090 -0.927 -1.754
H -2.115 -2.445 -0.923
H -1.920 -0.223 -1.815
H -1.263 -2.125 -3.150

Bonds of each atom but hydrogen, with their lengths:
C1: O2 1.432, H10 1.086, H11 1.087, H12 1.084
O2: C1 1.432, C3 1.347
C3: O2 1.347, O4 1.207, C5 1.461
O4: C3 1.207
C5: C3 1.461, C6 1.325, C8 1.512
C6: C5 1.325, O7 1.156
O7: C6 1.156
C8: C5 1.512, Si9 1.881, H13 1.091, H14 1.091
Si9: C8 1.881, H15 1.477, H16 1.473, H17 1.477

Double bonds: C3=O4, C5=C6, C6=O7

SMILES: COC(=O)C(=C=O)C[SiH3]